**Vibrations, computed (gas phase, harmonic)**

COc1ccc([C@H](C[SiH3])CC=O)cc1, C11H16O2Si

Vibrational wavenumbers, cm⁻¹: 30, 39, 62, 68, 100, 118, 138, 164, 174, 190, 221, 261, 286, 297, 388, 421, 423, 489, 512, 545, 552, 603, 645, 673, 703, 740, 760, 792, 823, 826, 847, 907, 917, 945, 950, 960, 963, 971, 976, 1030, 1065, 1085, 1102, 1126, 1158, 1183, 1196, 1211, 1216, 1217, 1274, 1287, 1299, 1335, 1344, 1368, 1396, 1419, 1448, 1452, 1457, 1480, 1507, 1518, 1555, 1628, 1664, 1779, 2241, 2244, 2252, 2920, 3014, 3021, 3021, 3045, 3058, 3084, 3089, 3158, 3168, 3174, 3205, 3218
Zero-point energy: 6.583 eV
Entropy at 298.15 K (vibrations below 60 cm^-1 counted as 60): 522.5 J/(mol K)
Rotational constants (GHz): 1.072, 0.302, 0.267

COc1ccc(C[C@H](CC=O)OC)cc1, C12H16O3

Vibrational wavenumbers, cm⁻¹: 29, 39, 48, 61, 84, 111, 137, 163, 174, 190, 242, 260, 270, 326, 352, 360, 417, 424, 470, 493, 534, 567, 647, 704, 717, 734, 772, 825, 836, 851, 863, 928, 949, 958, 975, 1031, 1060, 1079, 1083, 1121, 1129, 1151, 1183, 1184, 1196, 1200, 1213, 1216, 1240, 1276, 1289, 1320, 1326, 1334, 1353, 1392, 1415, 1428, 1447, 1454, 1480, 1482, 1492, 1504, 1507, 1515, 1518, 1556, 1628, 1665, 1780, 2928, 3001, 3021, 3022, 3030, 3041, 3064, 3076, 3089, 3090, 3140, 3158, 3168, 3171, 3204, 3219
Zero-point energy: 7.078 eV
Entropy at 298.15 K (vibrations below 60 cm^-1 counted as 60): 527.2 J/(mol K)
Rotational constants (GHz): 1.181, 0.264, 0.253

COc1ccc(C[C@H](CC=O)S(C)(=O)=O)cc1, C12H16O4S

Vibrational wavenumbers, cm⁻¹: 29, 40, 49, 71, 74, 101, 147, 156, 167, 198, 214, 228, 252, 262, 268, 319, 341, 352, 367, 425, 450, 470, 496, 529, 531, 570, 630, 646, 704, 736, 764, 773, 784, 830, 844, 857, 923, 938, 962, 967, 980, 986, 993, 1032, 1081, 1094, 1111, 1131, 1173, 1180, 1183, 1197, 1214, 1219, 1242, 1274, 1291, 1328, 1338, 1346, 1352, 1359, 1378, 1388, 1417, 1455, 1457, 1459, 1463, 1480, 1482, 1507, 1517, 1556, 1629, 1666, 1776, 2948, 3022, 3037, 3052, 3062, 3068, 3081, 3090, 3107, 3160, 3165, 3167, 3184, 3185, 3205, 3221
Zero-point energy: 7.250 eV
Entropy at 298.15 K (vibrations below 60 cm^-1 counted as 60): 558.8 J/(mol K)
Rotational constants (GHz): 0.742, 0.245, 0.207

COc1ccc(C[C@H](CC=O)c2ccco2)cc1, C15H16O3

Vibrational wavenumbers, cm⁻¹: 22, 35, 44, 53, 68, 82, 108, 140, 150, 188, 213, 244, 257, 270, 340, 361, 396, 424, 462, 467, 531, 563, 609, 624, 647, 686, 711, 736, 744, 762, 787, 818, 825, 840, 855, 877, 898, 914, 929, 949, 961, 966, 978, 1030, 1032, 1084, 1086, 1099, 1112, 1127, 1172, 1183, 1184, 1196, 1213, 1217, 1239, 1247, 1269, 1286, 1300, 1335, 1336, 1354, 1362, 1396, 1417, 1423, 1452, 1456, 1480, 1493, 1506, 1518, 1552, 1555, 1630, 1646, 1665, 1779, 2927, 3019, 3023, 3043, 3060, 3075, 3086, 3104, 3155, 3169, 3169, 3203, 3217, 3256, 3267, 3290
Zero-point energy: 7.565 eV
Entropy at 298.15 K (vibrations below 60 cm^-1 counted as 60): 554.1 J/(mol K)
Rotational constants (GHz): 0.599, 0.263, 0.200